Conformers (computed, gas phase, atoms numbered as in the SMILES, hydrogens last, machine-learned potential, ±0.004 eV)

NN[C@@H]1[C@@H]2S[C@H](S)C[C@@H]2CNC[C@@H]1/C=N\c1cnn[nH]1:

conformer	shape	energy above the lowest (eV)
1	H21-N1-N2-C3 80°; N1-N2-C3-C4 -167°; S5-C6-S7-H27 167°; C12-C13-C14-N15 143°; C14-N15-C16-C17 25°	0.000
2	H21-N1-N2-C3 -90°; N1-N2-C3-C4 -160°; S5-C6-S7-H27 -60°; C12-C13-C14-N15 148°; C14-N15-C16-C17 18°	0.022
3	H21-N1-N2-C3 -90°; N1-N2-C3-C4 -160°; S5-C6-S7-H27 163°; C12-C13-C14-N15 148°; C14-N15-C16-C17 16°	0.070
4	H21-N1-N2-C3 79°; N1-N2-C3-C4 -169°; S5-C6-S7-H27 179°; C12-C13-C14-N15 164°; C14-N15-C16-C17 -36°	0.100
5	H21-N1-N2-C3 -28°; N1-N2-C3-C4 -87°; S5-C6-S7-H27 176°; C12-C13-C14-N15 145°; C14-N15-C16-C17 21°	0.108

NNC1[C@@H](C=O)[C@@H]1C=O:

conformer	shape	energy above the lowest (eV)
1	H10-N1-N2-C3 -90°; N1-N2-C3-C4 82°; C3-C4-C5-O6 43°; C4-C7-C8-O9 -27°; hydrogen bond N2-H···O6 2.21 Å	0.000
2	H10-N1-N2-C3 82°; N1-N2-C3-C4 80°; C3-C4-C5-O6 44°; C4-C7-C8-O9 -29°; hydrogen bond N2-H···O6 2.27 Å	0.027
3	H10-N1-N2-C3 156°; N1-N2-C3-C4 -154°; C3-C4-C5-O6 -145°; C4-C7-C8-O9 -32°	0.112
4	H10-N1-N2-C3 77°; N1-N2-C3-C4 72°; C3-C4-C5-O6 49°; C4-C7-C8-O9 -34°; hydrogen bond N2-H···O6 2.17 Å	0.124

NN[C@H]1[C@H](C=O)[C@@H]1C=O:

conformer	shape	energy above the lowest (eV)
1	H10-N1-N2-C3 -34°; N1-N2-C3-C4 -157°; C3-C4-C5-O6 -23°; C4-C7-C8-O9 142°	0.000
2	H10-N1-N2-C3 -87°; N1-N2-C3-C4 -157°; C3-C4-C5-O6 150°; C4-C7-C8-O9 -37°	0.020
3	H10-N1-N2-C3 -31°; N1-N2-C3-C4 71°; C3-C4-C5-O6 -39°; C4-C7-C8-O9 133°	0.036
4	H10-N1-N2-C3 -157°; N1-N2-C3-C4 -155°; C3-C4-C5-O6 -28°; C4-C7-C8-O9 143°	0.097

NN[C@@H]1[C@H](C=O)[C@@H]1O[C@H]1CC[C@@H]2CCS[C@H](CO)[C@@H]2C1:

conformer	shape	energy above the lowest (eV)
1	H21-N1-N2-C3 159°; N1-N2-C3-C4 148°; C3-C4-C5-O6 -25°; C4-C7-O8-C9 78°; C7-O8-C9-C10 75°; hydrogen bond N2-H···O6 2.10 Å	0.000
2	H21-N1-N2-C3 -85°; N1-N2-C3-C4 -65°; C3-C4-C5-O6 158°; C4-C7-O8-C9 88°; C7-O8-C9-C10 123°; hydrogen bond O18-H···O6 2.09 Å	0.072
3	H21-N1-N2-C3 -36°; N1-N2-C3-C4 150°; C3-C4-C5-O6 161°; C4-C7-O8-C9 80°; C7-O8-C9-C10 94°; hydrogen bond O18-H···O6 2.20 Å	0.095
4	H21-N1-N2-C3 159°; N1-N2-C3-C4 157°; C3-C4-C5-O6 149°; C4-C7-O8-C9 80°; C7-O8-C9-C10 80°	0.114
5	H21-N1-N2-C3 86°; N1-N2-C3-C4 -93°; C3-C4-C5-O6 150°; C4-C7-O8-C9 103°; C7-O8-C9-C10 171°; O8 on C9 equatorial; C13 on C12 equatorial; C16 on C19 axial; C11 on C12 axial; C17 on C16 axial; C20 on C19 equatorial	0.119

NN[C@@H]1[C@H](C=O)[C@H]1O[C@@H]1CC[C@H]2CCS[C@@H](CO)[C@@H]2C1:

conformer	shape	energy above the lowest (eV)
1	H21-N1-N2-C3 -31°; N1-N2-C3-C4 -86°; C3-C4-C5-O6 169°; C4-C7-O8-C9 -89°; C7-O8-C9-C10 -170°; O8 on C9 equatorial; C13 on C12 equatorial; C16 on C19 equatorial; C11 on C12 equatorial; C17 on C16 equatorial; C20 on C19 equatorial; hydrogen bond O18-H···O6 1.97 Å	0.000
2	H21-N1-N2-C3 88°; N1-N2-C3-C4 -78°; C3-C4-C5-O6 -41°; C4-C7-O8-C9 149°; C7-O8-C9-C10 -165°; O8 on C9 equatorial; C13 on C12 equatorial; C16 on C19 equatorial; C11 on C12 equatorial; C17 on C16 equatorial; C20 on C19 equatorial; hydrogen bond N2-H···O6 2.24 Å	0.003
3	H21-N1-N2-C3 -30°; N1-N2-C3-C4 -84°; C3-C4-C5-O6 144°; C4-C7-O8-C9 169°; C7-O8-C9-C10 -69°; O8 on C9 equatorial; C13 on C12 equatorial; C16 on C19 equatorial; C11 on C12 equatorial; C17 on C16 equatorial; C20 on C19 equatorial	0.157
4	H21-N1-N2-C3 88°; N1-N2-C3-C4 -76°; C3-C4-C5-O6 -37°; C4-C7-O8-C9 -93°; C7-O8-C9-C10 -162°; hydrogen bond N2-H···O6 2.23 Å	0.278
5	H21-N1-N2-C3 -89°; N1-N2-C3-C4 -77°; C3-C4-C5-O6 -64°; C4-C7-O8-C9 167°; C7-O8-C9-C10 81°; O8 on C9 equatorial; C13 on C12 equatorial; C16 on C19 equatorial; C11 on C12 equatorial; C17 on C16 equatorial; C20 on C19 equatorial	0.326

NN[C@@H]1[C@H](C=O)[C@H]1O[C@@H]1CC[C@H]2CCS[C@@H](CO)[C@H]2C1:

conformer	shape	energy above the lowest (eV)
1	H21-N1-N2-C3 86°; N1-N2-C3-C4 -86°; C3-C4-C5-O6 158°; C4-C7-O8-C9 -97°; C7-O8-C9-C10 -172°; hydrogen bond O18-H···O6 1.93 Å	0.000
2	H21-N1-N2-C3 -31°; N1-N2-C3-C4 -85°; C3-C4-C5-O6 146°; C4-C7-O8-C9 -120°; C7-O8-C9-C10 179°; hydrogen bond O18-H···O6 2.18 Å	0.169
3	H21-N1-N2-C3 88°; N1-N2-C3-C4 -77°; C3-C4-C5-O6 -38°; C4-C7-O8-C9 -98°; C7-O8-C9-C10 -170°; hydrogen bond N2-H···O6 2.23 Å	0.183
4	H21-N1-N2-C3 76°; N1-N2-C3-C4 69°; C3-C4-C5-O6 -33°; C4-C7-O8-C9 -98°; C7-O8-C9-C10 -168°; hydrogen bond N1-H···O6 2.09 Å	0.291
5	H21-N1-N2-C3 158°; N1-N2-C3-C4 -77°; C3-C4-C5-O6 149°; C4-C7-O8-C9 152°; C7-O8-C9-C10 -168°	0.296